Conformers (computed, isolated molecules, atoms numbered as in the SMILES, hydrogens last, from a machine-learned potential, ±0.1 kcal/mol)

**C[C@@H]1C[C@@]2(/C=N\O)[C@H](C[C@H]2OCc2ncn[nH]2)[C@@H](C(=O)O)N1**

{"conformer": "1", "shape": "C3-C4-C5-N6 -74°; C5-N6-O7-H30 -179°; C9-C10-O11-C12 -77°; C10-O11-C12-C13 -168°; O11-C12-C13-N14 -166°", "energy_above_the_lowest_kcal_per_mol": 0.00}
{"conformer": "2", "shape": "C3-C4-C5-N6 -179°; C5-N6-O7-H30 180°; C9-C10-O11-C12 175°; C10-O11-C12-C13 63°; O11-C12-C13-N14 80°", "energy_above_the_lowest_kcal_per_mol": 0.47}
{"conformer": "3", "shape": "C3-C4-C5-N6 89°; C5-N6-O7-H30 -179°; C9-C10-O11-C12 -71°; C10-O11-C12-C13 177°; O11-C12-C13-N14 175°", "energy_above_the_lowest_kcal_per_mol": 0.59}
{"conformer": "4", "shape": "C3-C4-C5-N6 -72°; C5-N6-O7-H30 174°; C9-C10-O11-C12 -81°; C10-O11-C12-C13 -79°; O11-C12-C13-N14 170°; hydrogen bond N17-H···O7 1.96 Å", "energy_above_the_lowest_kcal_per_mol": 0.83}
{"conformer": "5", "shape": "C3-C4-C5-N6 176°; C5-N6-O7-H30 -178°; C9-C10-O11-C12 -177°; C10-O11-C12-C13 -175°; O11-C12-C13-N14 177°", "energy_above_the_lowest_kcal_per_mol": 4.17}

**C(#Cc1ccc[nH]1)c1ccc(SC[C@@]23CCCS[C@@H]2CCC3)nn1**

{"conformer": "1", "shape": "C10-C11-S12-C13 179°; C11-S12-C13-C14 -103°; S12-C13-C14-C15 71°; C13 on C14 axial; C22 on C14 equatorial; C20 on C19 axial", "energy_above_the_lowest_kcal_per_mol": 0.00}
{"conformer": "2", "shape": "C10-C11-S12-C13 -175°; C11-S12-C13-C14 97°; S12-C13-C14-C15 60°; C13 on C14 axial; C22 on C14 equatorial; C20 on C19 axial", "energy_above_the_lowest_kcal_per_mol": 0.13}
{"conformer": "3", "shape": "C10-C11-S12-C13 -173°; C11-S12-C13-C14 95°; S12-C13-C14-C15 59°; C13 on C14 axial; C22 on C14 equatorial; C20 on C19 axial", "energy_above_the_lowest_kcal_per_mol": 0.13}
{"conformer": "4", "shape": "C10-C11-S12-C13 177°; C11-S12-C13-C14 -100°; S12-C13-C14-C15 65°", "energy_above_the_lowest_kcal_per_mol": 2.95}
{"conformer": "5", "shape": "C10-C11-S12-C13 177°; C11-S12-C13-C14 104°; S12-C13-C14-C15 58°", "energy_above_the_lowest_kcal_per_mol": 3.22}

**CC(=O)Nc1nccc2cccc(N(C)C)c12**

{"conformer": "1", "shape": "C1-C2-N4-C5 -1°; C2-N4-C5-N6 11°; C12-C13-N14-C15 -105°", "energy_above_the_lowest_kcal_per_mol": 0.00}
{"conformer": "2", "shape": "C1-C2-N4-C5 -178°; C2-N4-C5-N6 29°; C12-C13-N14-C15 22°", "energy_above_the_lowest_kcal_per_mol": 4.67}
{"conformer": "3", "shape": "C1-C2-N4-C5 180°; C2-N4-C5-N6 0°; C12-C13-N14-C15 64°", "energy_above_the_lowest_kcal_per_mol": 5.88}

**CC(C)C[C@@](N)(O)[Si](C)(C)C**

{"conformer": "1", "shape": "C1-C2-C4-C5 65°; C2-C4-C5-N6 171°; C4-C5-N6-H21 49°; C4-C5-O7-H23 -54°; C4-C5-Si8-C9 44°", "energy_above_the_lowest_kcal_per_mol": 0.00}
{"conformer": "2", "shape": "C1-C2-C4-C5 -66°; C2-C4-C5-N6 71°; C4-C5-N6-H21 50°; C4-C5-O7-H23 -45°; C4-C5-Si8-C9 77°", "energy_above_the_lowest_kcal_per_mol": 0.69}
{"conformer": "3", "shape": "C1-C2-C4-C5 173°; C2-C4-C5-N6 -47°; C4-C5-N6-H21 63°; C4-C5-O7-H23 179°; C4-C5-Si8-C9 -175°", "energy_above_the_lowest_kcal_per_mol": 1.05}
{"conformer": "4", "shape": "C1-C2-C4-C5 172°; C2-C4-C5-N6 76°; C4-C5-N6-H21 -83°; C4-C5-O7-H23 -160°; C4-C5-Si8-C9 -160°", "energy_above_the_lowest_kcal_per_mol": 1.88}
{"conformer": "5", "shape": "C1-C2-C4-C5 171°; C2-C4-C5-N6 -45°; C4-C5-N6-H21 -71°; C4-C5-O7-H23 -168°; C4-C5-Si8-C9 -46°", "energy_above_the_lowest_kcal_per_mol": 1.99}

**O=C(N[C@@H]1CCCO1)c1nccc2ccccc12**

{"conformer": "1", "shape": "O1-C2-N3-C4 10°; C2-N3-C4-C5 -80°; O1-C2-C9-N10 -172°", "energy_above_the_lowest_kcal_per_mol": 0.00}
{"conformer": "2", "shape": "O1-C2-N3-C4 -8°; C2-N3-C4-C5 60°; O1-C2-C9-N10 171°", "energy_above_the_lowest_kcal_per_mol": 0.67}
{"conformer": "3", "shape": "O1-C2-N3-C4 10°; C2-N3-C4-C5 -130°; O1-C2-C9-N10 -179°", "energy_above_the_lowest_kcal_per_mol": 0.78}
{"conformer": "4", "shape": "O1-C2-N3-C4 4°; C2-N3-C4-C5 -101°; O1-C2-C9-N10 176°", "energy_above_the_lowest_kcal_per_mol": 1.25}

**CC(=O)NC[Si](C)(C)c1ccc(S(N)(=O)=O)cc1**

{"conformer": "1", "shape": "C1-C2-N4-C5 -175°; C2-N4-C5-Si6 115°; N4-C5-Si6-C7 -175°; C5-Si6-C9-C10 153°; C11-C12-S13-N14 92°", "energy_above_the_lowest_kcal_per_mol": 0.00}
{"conformer": "2", "shape": "C1-C2-N4-C5 -177°; C2-N4-C5-Si6 94°; N4-C5-Si6-C7 177°; C5-Si6-C9-C10 62°; C11-C12-S13-N14 85°", "energy_above_the_lowest_kcal_per_mol": 0.04}
{"conformer": "3", "shape": "C1-C2-N4-C5 178°; C2-N4-C5-Si6 133°; N4-C5-Si6-C7 168°; C5-Si6-C9-C10 60°; C11-C12-S13-N14 -90°", "energy_above_the_lowest_kcal_per_mol": 0.49}
{"conformer": "4", "shape": "C1-C2-N4-C5 179°; C2-N4-C5-Si6 90°; N4-C5-Si6-C7 71°; C5-Si6-C9-C10 67°; C11-C12-S13-N14 90°", "energy_above_the_lowest_kcal_per_mol": 0.74}
{"conformer": "5", "shape": "C1-C2-N4-C5 180°; C2-N4-C5-Si6 90°; N4-C5-Si6-C7 -50°; C5-Si6-C9-C10 -117°; C11-C12-S13-N14 91°", "energy_above_the_lowest_kcal_per_mol": 0.76}